Computed conformers (isolated molecules, atoms numbered as in the SMILES, hydrogens last, machine-learned potential, ±0.1 kcal/mol)

N#CC/C=C/C=C\C=C\c1ccncc1:

conformer  shape                                                                       ΔE (kcal/mol)
1          C2-C3-C4-C5 0°; C4-C5-C6-C7 -180°; C6-C7-C8-C9 180°; C8-C9-C10-C11 178°     0.00
2          C2-C3-C4-C5 124°; C4-C5-C6-C7 -179°; C6-C7-C8-C9 179°; C8-C9-C10-C11 -6°    1.29
3          C2-C3-C4-C5 123°; C4-C5-C6-C7 179°; C6-C7-C8-C9 -179°; C8-C9-C10-C11 -177°  1.29
4          C2-C3-C4-C5 117°; C4-C5-C6-C7 45°; C6-C7-C8-C9 -175°; C8-C9-C10-C11 173°    3.32
5          C2-C3-C4-C5 -1°; C4-C5-C6-C7 -42°; C6-C7-C8-C9 173°; C8-C9-C10-C11 172°     3.39

N#Cc1ccc(/C=C/C=C\C=C/B(O)O)cc1:

conformer  shape                                                                                                 ΔE (kcal/mol)
1          C5-C6-C7-C8 11°; C7-C8-C9-C10 -179°; C9-C10-C11-C12 -180°; C11-C12-B13-O14 1°; C12-B13-O14-H26 -180°  0.00
2          C5-C6-C7-C8 11°; C7-C8-C9-C10 -178°; C9-C10-C11-C12 -174°; C11-C12-B13-O14 37°; C12-B13-O14-H26 4°    1.09
3          C5-C6-C7-C8 -11°; C7-C8-C9-C10 179°; C9-C10-C11-C12 180°; C11-C12-B13-O14 1°; C12-B13-O14-H26 180°    2.60
4          C5-C6-C7-C8 -162°; C7-C8-C9-C10 174°; C9-C10-C11-C12 -45°; C11-C12-B13-O14 144°; C12-B13-O14-H26 1°   4.32

N#Cc1ccc(/C=C/C=C/C=C/C(F)F)cc1:

conformer  shape                                                                               ΔE (kcal/mol)
1          C5-C6-C7-C8 -179°; C7-C8-C9-C10 -180°; C9-C10-C11-C12 -180°; C11-C12-C13-F14 -122°  0.00
2          C5-C6-C7-C8 -168°; C7-C8-C9-C10 25°; C9-C10-C11-C12 -180°; C11-C12-C13-F14 -122°    3.28
3          C5-C6-C7-C8 -169°; C7-C8-C9-C10 30°; C9-C10-C11-C12 31°; C11-C12-C13-F14 120°       6.20
4          C5-C6-C7-C8 168°; C7-C8-C9-C10 -29°; C9-C10-C11-C12 -31°; C11-C12-C13-F14 -125°     6.82